## Interaction energies, calculated (gas phase, molecules kept rigid in the shapes that they have in contact, zero with the same shapes far apart, ±0.4 kJ/mol)

### [SiH3][C@@H]1COCO1 and CCO (ethanol), O···H

{"distance_angstrom": 1.53, "interaction_energy_kj_per_mol": -7}
{"distance_angstrom": 1.73, "interaction_energy_kj_per_mol": -24}
{"distance_angstrom": 1.93, "interaction_energy_kj_per_mol": -27}
{"distance_angstrom": 2.13, "interaction_energy_kj_per_mol": -25}
{"distance_angstrom": 2.33, "interaction_energy_kj_per_mol": -22}
{"distance_angstrom": 2.63, "interaction_energy_kj_per_mol": -16}
{"distance_angstrom": 2.93, "interaction_energy_kj_per_mol": -12}
{"distance_angstrom": 3.43, "interaction_energy_kj_per_mol": -7}
{"distance_angstrom": 3.93, "interaction_energy_kj_per_mol": -4}
{"distance_angstrom": 4.93, "interaction_energy_kj_per_mol": -2}
{"distance_angstrom": 5.93, "interaction_energy_kj_per_mol": -1}
{"distance_angstrom": 7.93, "interaction_energy_kj_per_mol": 0}

### O=CCC=O and Fc1ccccc1 (fluorobenzene), C···C

{"distance_angstrom": 2.90, "interaction_energy_kj_per_mol": -10}
{"distance_angstrom": 3.10, "interaction_energy_kj_per_mol": -19}
{"distance_angstrom": 3.30, "interaction_energy_kj_per_mol": -21}
{"distance_angstrom": 3.50, "interaction_energy_kj_per_mol": -19}
{"distance_angstrom": 3.70, "interaction_energy_kj_per_mol": -17}
{"distance_angstrom": 4.00, "interaction_energy_kj_per_mol": -13}
{"distance_angstrom": 4.30, "interaction_energy_kj_per_mol": -10}
{"distance_angstrom": 4.80, "interaction_energy_kj_per_mol": -6}
{"distance_angstrom": 5.30, "interaction_energy_kj_per_mol": -4}
{"distance_angstrom": 6.30, "interaction_energy_kj_per_mol": -2}
{"distance_angstrom": 7.30, "interaction_energy_kj_per_mol": -1}
{"distance_angstrom": 9.30, "interaction_energy_kj_per_mol": 0}

### C1CNC1 and N#Cc1ccccc1 (benzonitrile), N···H

{"distance_angstrom": 1.93, "interaction_energy_kj_per_mol": -11}
{"distance_angstrom": 2.13, "interaction_energy_kj_per_mol": -20}
{"distance_angstrom": 2.33, "interaction_energy_kj_per_mol": -23}
{"distance_angstrom": 2.53, "interaction_energy_kj_per_mol": -21}
{"distance_angstrom": 2.73, "interaction_energy_kj_per_mol": -19}
{"distance_angstrom": 3.03, "interaction_energy_kj_per_mol": -15}
{"distance_angstrom": 3.33, "interaction_energy_kj_per_mol": -11}
{"distance_angstrom": 3.83, "interaction_energy_kj_per_mol": -6}
{"distance_angstrom": 4.33, "interaction_energy_kj_per_mol": -4}
{"distance_angstrom": 5.33, "interaction_energy_kj_per_mol": -1}
{"distance_angstrom": 6.33, "interaction_energy_kj_per_mol": -1}
{"distance_angstrom": 8.33, "interaction_energy_kj_per_mol": 0}

### CC(O)O and CC (ethane), H···C

{"distance_angstrom": 2.14, "interaction_energy_kj_per_mol": -3}
{"distance_angstrom": 2.34, "interaction_energy_kj_per_mol": -8}
{"distance_angstrom": 2.54, "interaction_energy_kj_per_mol": -9}
{"distance_angstrom": 2.74, "interaction_energy_kj_per_mol": -8}
{"distance_angstrom": 2.94, "interaction_energy_kj_per_mol": -7}
{"distance_angstrom": 3.24, "interaction_energy_kj_per_mol": -5}
{"distance_angstrom": 3.54, "interaction_energy_kj_per_mol": -4}
{"distance_angstrom": 4.04, "interaction_energy_kj_per_mol": -2}
{"distance_angstrom": 4.54, "interaction_energy_kj_per_mol": -1}
{"distance_angstrom": 5.54, "interaction_energy_kj_per_mol": 0}
{"distance_angstrom": 6.54, "interaction_energy_kj_per_mol": 0}
{"distance_angstrom": 8.54, "interaction_energy_kj_per_mol": 0}

### C=C(C)/C=C/O and CF (fluoromethane), H···F

{"distance_angstrom": 1.51, "interaction_energy_kj_per_mol": -4}
{"distance_angstrom": 1.71, "interaction_energy_kj_per_mol": -18}
{"distance_angstrom": 1.91, "interaction_energy_kj_per_mol": -21}
{"distance_angstrom": 2.11, "interaction_energy_kj_per_mol": -20}
{"distance_angstrom": 2.31, "interaction_energy_kj_per_mol": -17}
{"distance_angstrom": 2.61, "interaction_energy_kj_per_mol": -13}
{"distance_angstrom": 2.91, "interaction_energy_kj_per_mol": -10}
{"distance_angstrom": 3.41, "interaction_energy_kj_per_mol": -6}
{"distance_angstrom": 3.91, "interaction_energy_kj_per_mol": -4}
{"distance_angstrom": 4.91, "interaction_energy_kj_per_mol": -2}
{"distance_angstrom": 5.91, "interaction_energy_kj_per_mol": -1}
{"distance_angstrom": 7.91, "interaction_energy_kj_per_mol": 0}

### C/C=C/C(C)=O and CN(C)C (trimethylamine), C···N

{"distance_angstrom": 2.58, "interaction_energy_kj_per_mol": -11}
{"distance_angstrom": 2.78, "interaction_energy_kj_per_mol": -21}
{"distance_angstrom": 2.98, "interaction_energy_kj_per_mol": -23}
{"distance_angstrom": 3.18, "interaction_energy_kj_per_mol": -22}
{"distance_angstrom": 3.38, "interaction_energy_kj_per_mol": -19}
{"distance_angstrom": 3.68, "interaction_energy_kj_per_mol": -14}
{"distance_angstrom": 3.98, "interaction_energy_kj_per_mol": -11}
{"distance_angstrom": 4.48, "interaction_energy_kj_per_mol": -6}
{"distance_angstrom": 4.98, "interaction_energy_kj_per_mol": -4}
{"distance_angstrom": 5.98, "interaction_energy_kj_per_mol": -1}
{"distance_angstrom": 6.98, "interaction_energy_kj_per_mol": -1}
{"distance_angstrom": 8.98, "interaction_energy_kj_per_mol": 0}